Computed reaction enthalpies from bond strengths (gas phase, 298.15 K, bond dissociation enthalpies in kJ/mol, ±2 kJ/mol):

COC(CO)CC1CCC1 + hydrogen ([H][H]) -> methanol (CO) + COCCC1CCC1; broken C-C in COC(CO)CC1CCC1 350.6, H-H in hydrogen ([H][H]) 435.4; formed C-H in methanol (CO) 401.6, C-H in COCCC1CCC1 398.2; ΔH 786.0 - 799.8 = -13.8 kJ/mol

CN(C)c1ccccc1Cl + hydrogen sulfide (S) -> CN(C)c1cccc(S)c1Cl + hydrogen ([H][H]); broken C-H in CN(C)c1ccccc1Cl 476.2, S-H in hydrogen sulfide (S) 380.5; formed C-S in CN(C)c1cccc(S)c1Cl 370.7, H-H in hydrogen ([H][H]) 435.4; ΔH 856.7 - 806.1 = 50.6 kJ/mol

CCCC(Br)CC + ammonia (N) -> CCCC(Br)CCN + hydrogen ([H][H]); broken C-H in CCCC(Br)CC 425.9, N-H in ammonia (N) 448.6; formed C-N in CCCC(Br)CCN 357.3, H-H in hydrogen ([H][H]) 435.4; ΔH 874.5 - 792.7 = 81.8 kJ/mol